# Computed electron affinities of radicals (isolated molecules, 298.15 K, from a machine-learned potential, ±0.5 kcal/mol)

radical	anion	electron affinity (kcal/mol)
[CH2]C(=O)Nc1cnc(S)nc1	[CH2-]C(=O)Nc1cnc(S)nc1	53.4
CC(=O)[N]c1cnc(S)nc1	CC(=O)[N-]c1cnc(S)nc1	73.3
CC(=O)Nc1cnc([S])nc1	CC(=O)Nc1cnc([S-])nc1	64.4
[CH2]C(=O)Nc1ncc(C(C)=O)cn1	[CH2-]C(=O)Nc1ncc(C(C)=O)cn1	52.8
CC(=O)[N]c1ncc(C(C)=O)cn1	CC(=O)[N-]c1ncc(C(C)=O)cn1	81.6
[CH2]C(=O)c1cnc(NC(C)=O)nc1	[CH2-]C(=O)c1cnc(NC(C)=O)nc1	60.1
[CH2]C(=O)Nc1ncc(C(C)C)cn1	[CH2-]C(=O)Nc1ncc(C(C)C)cn1	43.9
CC(=O)[N]c1ncc(C(C)C)cn1	CC(=O)[N-]c1ncc(C(C)C)cn1	67.4
[CH2]C(=O)Nc1ncc(C(N)=O)cn1	[CH2-]C(=O)Nc1ncc(C(N)=O)cn1	51.7
CC(=O)[N]c1ncc(C(N)=O)cn1	CC(=O)[N-]c1ncc(C(N)=O)cn1	79.5
CC(=O)Nc1ncc(C([NH])=O)cn1	CC(=O)Nc1ncc(C([NH-])=O)cn1	83.0
[CH2]C(=O)Nc1ncc(C=O)cn1	[CH2-]C(=O)Nc1ncc(C=O)cn1	54.4
CC(=O)[N]c1ncc(C=O)cn1	CC(=O)[N-]c1ncc(C=O)cn1	84.9
[CH2]C(=O)Nc1ncc(CO)cn1	[CH2-]C(=O)Nc1ncc(CO)cn1	48.1
CC(=O)[N]c1ncc(CO)cn1	CC(=O)[N-]c1ncc(CO)cn1	73.3
CC(=O)Nc1ncc(C[O])cn1	CC(=O)Nc1ncc(C[O-])cn1	62.7
[CH2]C(=O)Nc1ncc(Cc2ccccc2)cn1	[CH2-]C(=O)Nc1ncc(Cc2ccccc2)cn1	45.2
CC(=O)[N]c1ncc(Cc2ccccc2)cn1	CC(=O)[N-]c1ncc(Cc2ccccc2)cn1	69.2
[CH2]C(=O)Nc1ncc(F)cn1	[CH2-]C(=O)Nc1ncc(F)cn1	47.4
CC(=O)[N]c1ncc(F)cn1	CC(=O)[N-]c1ncc(F)cn1	70.4
[CH2]C(=O)Nc1ncc(O)cn1	[CH2-]C(=O)Nc1ncc(O)cn1	44.1
CC(=O)[N]c1ncc(O)cn1	CC(=O)[N-]c1ncc(O)cn1	64.7
CC(=O)Nc1ncc([O])cn1	CC(=O)Nc1ncc([O-])cn1	66.8
[CH2]C(=O)Nc1ncc(OC(C)=O)cn1	[CH2-]C(=O)Nc1ncc(OC(C)=O)cn1	46.4
CC(=O)[N]c1ncc(OC(C)=O)cn1	CC(=O)[N-]c1ncc(OC(C)=O)cn1	70.4
[CH2]C(=O)Oc1cnc(NC(C)=O)nc1	[CH2-]C(=O)Oc1cnc(NC(C)=O)nc1	61.4
[CH2]C(=O)Oc1cnc(Br)nc1	[CH2-]C(=O)Oc1cnc(Br)nc1	63.3
[CH2]C(=O)Oc1cnc(C#N)nc1	[CH2-]C(=O)Oc1cnc(C#N)nc1	68.8